**Deprotonation enthalpy by substituent, computed (gas phase, 298.15 K, machine-learned potential, ±2 kJ/mol)**

substituent: molecule | product | deprotonation enthalpy (kJ/mol)
formyl: CSN1CCOC(C=O)C1 | CSN1CCO[C-](C=O)C1 | 1506.6
nitro: CSN1CCOC([N+](=O)[O-])C1 | CSN1CCO[C-]([N+](=O)[O-])C1 | 1490.9
methylsulfonyl: CSN1CCOC(S(C)(=O)=O)C1 | CSN1CCO[C-](S(C)(=O)=O)C1 | 1539.4
carbamoyl: CSN1CCOC(C(N)=O)C1 | CSN1CCO[C-](C(N)=O)C1 | 1556.8
methoxycarbonyl: COC(=O)C1CN(SC)CCO1 | COC(=O)[C-]1CN(SC)CCO1 | 1536.0